**Conformers, computed (isolated molecules, atoms numbered as in the SMILES, hydrogens last, ±0.4 kJ/mol)**

CC#C[C@@H](C=O)/C=C/NC(C)=O:

conformer  shape                                                                        relative energy (kJ/mol)
1          C3-C4-C5-O6 -138°; C3-C4-C7-C8 -7°; C7-C8-N9-C10 -179°; C8-N9-C10-C11 178°   0.0
2          C3-C4-C5-O6 -137°; C3-C4-C7-C8 -8°; C7-C8-N9-C10 -179°; C8-N9-C10-C11 -178°  0.2
3          C3-C4-C5-O6 -135°; C3-C4-C7-C8 -8°; C7-C8-N9-C10 -178°; C8-N9-C10-C11 -1°    5.2
4          C3-C4-C5-O6 127°; C3-C4-C7-C8 116°; C7-C8-N9-C10 178°; C8-N9-C10-C11 -178°   5.7
5          C3-C4-C5-O6 -129°; C3-C4-C7-C8 -7°; C7-C8-N9-C10 3°; C8-N9-C10-C11 177°      7.4

CC#C[C@@H](C=O)/C=C/O:

conformer  shape                                                   relative energy (kJ/mol)
1          C3-C4-C5-O6 140°; C3-C4-C7-C8 7°; C7-C8-O9-H17 2°       0.0
2          C3-C4-C5-O6 -132°; C3-C4-C7-C8 -7°; C7-C8-O9-H17 -178°  1.1
3          C3-C4-C5-O6 127°; C3-C4-C7-C8 115°; C7-C8-O9-H17 -1°    2.5
4          C3-C4-C5-O6 127°; C3-C4-C7-C8 116°; C7-C8-O9-H17 -2°    2.5
5          C3-C4-C5-O6 139°; C3-C4-C7-C8 6°; C7-C8-O9-H17 178°     5.7

CC#C[C@@H](C=O)/C=C/P(C)C:

conformer  shape                                                   relative energy (kJ/mol)
1          C3-C4-C5-O6 -137°; C3-C4-C7-C8 -7°; C7-C8-P9-C10 -130°  0.0
2          C3-C4-C5-O6 -138°; C3-C4-C7-C8 -7°; C7-C8-P9-C10 130°   0.0
3          C3-C4-C5-O6 142°; C3-C4-C7-C8 6°; C7-C8-P9-C10 19°      2.6
4          C3-C4-C5-O6 -127°; C3-C4-C7-C8 132°; C7-C8-P9-C10 130°  4.5
5          C3-C4-C5-O6 -127°; C3-C4-C7-C8 132°; C7-C8-P9-C10 128°  4.5

CC#C[C@@H](C=O)/C=C\P(C)C:

conformer  shape                                                   relative energy (kJ/mol)
1          C3-C4-C5-O6 152°; C3-C4-C7-C8 150°; C7-C8-P9-C10 -146°  0.0
2          C3-C4-C5-O6 135°; C3-C4-C7-C8 126°; C7-C8-P9-C10 124°   1.5
3          C3-C4-C5-O6 133°; C3-C4-C7-C8 124°; C7-C8-P9-C10 -133°  1.5
4          C3-C4-C5-O6 132°; C3-C4-C7-C8 95°; C7-C8-P9-C10 -98°    2.7
5          C3-C4-C5-O6 7°; C3-C4-C7-C8 141°; C7-C8-P9-C10 -137°    4.1

CC#C[C@@H](C=O)/C=C/SC:

conformer  shape                                                     relative energy (kJ/mol)
1          C3-C4-C5-O6 -136°; C3-C4-C7-C8 -7°; C7-C8-S9-C10 -178°    0.0
2          C3-C4-C5-O6 139°; C3-C4-C7-C8 8°; C7-C8-S9-C10 148°       3.1
3          C3-C4-C5-O6 -129°; C3-C4-C7-C8 139°; C7-C8-S9-C10 153°    4.6
4          C3-C4-C5-O6 -126°; C3-C4-C7-C8 133°; C7-C8-S9-C10 -177°   5.7
5          C3-C4-C5-O6 -137°; C3-C4-C7-C8 -166°; C7-C8-S9-C10 -158°  6.8

CC#C[C@@H](C=O)/C=C\SC:

conformer  shape                                                   relative energy (kJ/mol)
1          C3-C4-C5-O6 131°; C3-C4-C7-C8 83°; C7-C8-S9-C10 152°    0.0
2          C3-C4-C5-O6 131°; C3-C4-C7-C8 89°; C7-C8-S9-C10 152°    0.1
3          C3-C4-C5-O6 130°; C3-C4-C7-C8 93°; C7-C8-S9-C10 149°    0.2
4          C3-C4-C5-O6 129°; C3-C4-C7-C8 95°; C7-C8-S9-C10 149°    0.2
5          C3-C4-C5-O6 135°; C3-C4-C7-C8 140°; C7-C8-S9-C10 -145°  1.6